## Computed conformers (gas phase, atoms numbered as in the SMILES, hydrogens last, from a machine-learned potential, ±0.1 kcal/mol)

### C#C[C@H]1[C@H]2[C@H](S(N)(=O)=O)O[C@@]2(NC(=O)[C@@H]2CC[C@H]3N[C@H]32)[C@H]1C(F)F

conformer	shape	ΔE (kcal/mol)
1	C4-C5-S6-N7 -169°; C5-S6-N7-H29 112°; O10-C11-N12-C13 -165°; C11-N12-C13-O14 -10°; N12-C13-C15-C16 -160°	0.00
2	C4-C5-S6-N7 72°; C5-S6-N7-H29 -116°; O10-C11-N12-C13 -163°; C11-N12-C13-O14 -9°; N12-C13-C15-C16 -159°	1.09
3	C4-C5-S6-N7 72°; C5-S6-N7-H29 -116°; O10-C11-N12-C13 -163°; C11-N12-C13-O14 -11°; N12-C13-C15-C16 76°	1.47
4	C4-C5-S6-N7 74°; C5-S6-N7-H29 -119°; O10-C11-N12-C13 94°; C11-N12-C13-O14 15°; N12-C13-C15-C16 -168°; hydrogen bond N12-H···O9 2.25 Å	3.89
5	C4-C5-S6-N7 73°; C5-S6-N7-H29 112°; O10-C11-N12-C13 -157°; C11-N12-C13-O14 -16°; N12-C13-C15-C16 -90°	5.07

### CO[C@H]1C[C@@H]2[C@H](C(=O)O)C[C@H](Cl)CS[C@H]2C1

conformer	shape	ΔE (kcal/mol)
1	C1-O2-C3-C4 79°; C5-C6-C7-O8 -108°; C6-C7-O9-H25 -178°	0.00
2	C1-O2-C3-C4 172°; C5-C6-C7-O8 -45°; C6-C7-O9-H25 177°	0.38
3	C1-O2-C3-C4 75°; C5-C6-C7-O8 -72°; C6-C7-O9-H25 -179°	0.62
4	C1-O2-C3-C4 170°; C5-C6-C7-O8 -110°; C6-C7-O9-H25 -180°	1.27

### NC[C@H]([SiH3])Cc1ccc(Cl)cc1

conformer	shape	ΔE (kcal/mol)
1	H13-N1-C2-C3 -178°; N1-C2-C3-Si4 -175°; C2-C3-C5-C6 63°; C3-C5-C6-C7 91°	0.00
2	H13-N1-C2-C3 174°; N1-C2-C3-Si4 69°; C2-C3-C5-C6 -59°; C3-C5-C6-C7 98°	0.13
3	H13-N1-C2-C3 -170°; N1-C2-C3-Si4 -171°; C2-C3-C5-C6 -170°; C3-C5-C6-C7 72°	0.78
4	H13-N1-C2-C3 57°; N1-C2-C3-Si4 -173°; C2-C3-C5-C6 -179°; C3-C5-C6-C7 73°	1.14
5	H13-N1-C2-C3 72°; N1-C2-C3-Si4 -66°; C2-C3-C5-C6 -61°; C3-C5-C6-C7 -69°	1.18

### CN(CS)C(=O)CCCO

conformer	shape	ΔE (kcal/mol)
1	C1-N2-C3-S4 80°; N2-C3-S4-H16 73°; C1-N2-C5-O6 -163°; N2-C5-C7-C8 -93°; C5-C7-C8-C9 -48°; hydrogen bond O10-H···O6 2.05 Å	0.00
2	C1-N2-C3-S4 -81°; N2-C3-S4-H16 -72°; C1-N2-C5-O6 165°; N2-C5-C7-C8 -173°; C5-C7-C8-C9 81°; hydrogen bond O10-H···O6 2.01 Å	0.51
3	C1-N2-C3-S4 -84°; N2-C3-S4-H16 -72°; C1-N2-C5-O6 169°; N2-C5-C7-C8 -84°; C5-C7-C8-C9 -67°; hydrogen bond O10-H···O6 2.01 Å	1.35
4	C1-N2-C3-S4 78°; N2-C3-S4-H16 73°; C1-N2-C5-O6 -162°; N2-C5-C7-C8 171°; C5-C7-C8-C9 -72°	1.69
5	C1-N2-C3-S4 -72°; N2-C3-S4-H16 79°; C1-N2-C5-O6 172°; N2-C5-C7-C8 -89°; C5-C7-C8-C9 -48°; hydrogen bond O10-H···O6 2.05 Å	2.12